Calculated bond strengths (gas phase, 298.15 K, machine-learned potential, ±2 kJ/mol)

**CC(CO)NC(=O)c1ccccc1**

bond	radicals formed	bond dissociation enthalpy (kJ/mol)
C-C	C[CH]NC(=O)c1ccccc1 + [CH2]O	341.8
C-C	methyl radical ([CH3]) + O=C(N[CH]CO)c1ccccc1	349.9
C-H	C[C](CO)NC(=O)c1ccccc1 + hydrogen atom ([H])	385.6
C-H	CC([CH]O)NC(=O)c1ccccc1 + hydrogen atom ([H])	388.2
C-O	[CH2]C(C)NC(=O)c1ccccc1 + hydroxyl radical ([OH])	402.4
C-N	CC([NH])CO + O=[C]c1ccccc1	402.8
C-N	C[CH]CO + [NH]C(=O)c1ccccc1	403.8
C-C	CC(CO)N[C]=O + phenyl radical ([c]1ccccc1)	425.1
C-H	[CH2]C(CO)NC(=O)c1ccccc1 + hydrogen atom ([H])	429.1
O-H	CC(C[O])NC(=O)c1ccccc1 + hydrogen atom ([H])	440.8
N-H	CC(CO)[N]C(=O)c1ccccc1 + hydrogen atom ([H])	440.8
C-H	CC(CO)NC(=O)c1[c]cccc1 + hydrogen atom ([H])	462.2
C-H	CC(CO)NC(=O)c1c[c]ccc1 + hydrogen atom ([H])	471.9
C-H	CC(CO)NC(=O)c1cc[c]cc1 + hydrogen atom ([H])	472.6

**CC(Cc1ccccc1)NC(=O)c1ccccc1**

bond	radicals formed	bond dissociation enthalpy (kJ/mol)
C-C	C[CH]NC(=O)c1ccccc1 + benzyl radical ([CH2]c1ccccc1)	303.9
C-C	methyl radical ([CH3]) + O=C(N[CH]Cc1ccccc1)c1ccccc1	350.2
C-H	CC([CH]c1ccccc1)NC(=O)c1ccccc1 + hydrogen atom ([H])	384.1
C-H	C[C](Cc1ccccc1)NC(=O)c1ccccc1 + hydrogen atom ([H])	394.0
C-N	C[CH]Cc1ccccc1 + [NH]C(=O)c1ccccc1	404.1
C-N	CC([NH])Cc1ccccc1 + O=[C]c1ccccc1	408.2
C-C	CC(Cc1ccccc1)N[C]=O + phenyl radical ([c]1ccccc1)	425.4
C-H	[CH2]C(Cc1ccccc1)NC(=O)c1ccccc1 + hydrogen atom ([H])	428.1
C-C	[CH2]C(C)NC(=O)c1ccccc1 + phenyl radical ([c]1ccccc1)	438.4
N-H	CC(Cc1ccccc1)[N]C(=O)c1ccccc1 + hydrogen atom ([H])	446.9
C-H	CC(Cc1ccccc1)NC(=O)c1[c]cccc1 + hydrogen atom ([H])	463.7
C-H	CC(Cc1[c]cccc1)NC(=O)c1ccccc1 + hydrogen atom ([H])	469.3
C-H	CC(Cc1c[c]ccc1)NC(=O)c1ccccc1 + hydrogen atom ([H])	470.4
C-H	CC(Cc1ccccc1)NC(=O)c1c[c]ccc1 + hydrogen atom ([H])	471.4
C-H	CC(Cc1ccccc1)NC(=O)c1cc[c]cc1 + hydrogen atom ([H])	471.9
C-H	CC(Cc1cc[c]cc1)NC(=O)c1ccccc1 + hydrogen atom ([H])	472.0

**CC(F)NC(=O)c1ccccc1**

bond	radicals formed	bond dissociation enthalpy (kJ/mol)
C-C	methyl radical ([CH3]) + O=C(N[CH]F)c1ccccc1	384.4
C-N	CC([NH])F + O=[C]c1ccccc1	398.6
C-H	C[C](F)NC(=O)c1ccccc1 + hydrogen atom ([H])	410.6
C-N	C[CH]F + [NH]C(=O)c1ccccc1	414.0
C-C	CC(F)N[C]=O + phenyl radical ([c]1ccccc1)	424.3
C-H	[CH2]C(F)NC(=O)c1ccccc1 + hydrogen atom ([H])	433.4
N-H	CC(F)[N]C(=O)c1ccccc1 + hydrogen atom ([H])	450.1
C-H	CC(F)NC(=O)c1[c]cccc1 + hydrogen atom ([H])	462.6
C-F	C[CH]NC(=O)c1ccccc1 + fluorine atom ([F])	465.2
C-H	CC(F)NC(=O)c1c[c]ccc1 + hydrogen atom ([H])	472.5
C-H	CC(F)NC(=O)c1cc[c]cc1 + hydrogen atom ([H])	472.6